Bond dissociation enthalpies, computed (isolated molecules, 298.15 K, ±0.5 kcal/mol):

O=Cc1cccc(C=O)c1

bond	radicals formed	bond dissociation enthalpy (kcal/mol)
C-H	O=[C]c1cccc(C=O)c1 + [H]	91.2
C-C	[CH]=O + O=Cc1c[c]ccc1	98.5
C-H	O=Cc1c[c]cc(C=O)c1 + [H]	113.3
C-H	O=Cc1[c]ccc(C=O)c1 + [H]	113.6
C-H	O=Cc1[c]c(C=O)ccc1 + [H]	114.2

C=Cc1ccc(CCCc2n[nH]cc2C=NO)cn1

bond	radicals formed	bond dissociation enthalpy (kcal/mol)
N-O	C=Cc1ccc(CCCc2n[nH]cc2C=[N])cn1 + [OH]	61.3
C-C	[CH2]c1ccc(C=C)nc1 + [CH2]Cc1n[nH]cc1C=NO	77.4
C-C	[CH2]Cc1ccc(C=C)nc1 + [CH2]c1n[nH]cc1C=NO	81.4
O-H	C=Cc1ccc(CCCc2n[nH]cc2C=N[O])cn1 + [H]	83.3
C-H	C=Cc1ccc([CH]CCc2n[nH]cc2C=NO)cn1 + [H]	86.2
C-H	C=Cc1ccc(CC[CH]c2n[nH]cc2C=NO)cn1 + [H]	89.7
C-H	C=Cc1ccc(C[CH]Cc2n[nH]cc2C=NO)cn1 + [H]	98.7
N-H	C=Cc1ccc(CCCC2=N[N]C=C2C=NO)cn1 + [H]	101.1
C-H	C=Cc1ccc(CCCc2n[nH]cc2[C]=NO)cn1 + [H]	102.9
C-C	C=Cc1cc[c]cn1 + [CH2]CCc1n[nH]cc1C=NO	105.0
C-H	C=[C]c1ccc(CCCc2n[nH]cc2C=NO)cn1 + [H]	105.4
C-H	C=Cc1ccc(CCCc2n[nH]cc2C=NO)[c]n1 + [H]	106.0
C-H	[CH]=Cc1ccc(CCCc2n[nH]cc2C=NO)cn1 + [H]	109.3
C-C	[CH]=C + ON=Cc1c[nH]nc1CCCc1cc[c]nc1	110.4
C-C	[CH2]CCc1ccc(C=C)nc1 + ON=Cc1[c]n[nH]c1	111.0
C-H	C=Cc1c[c]c(CCCc2n[nH]cc2C=NO)cn1 + [H]	111.7
C-H	C=Cc1[c]cc(CCCc2n[nH]cc2C=NO)cn1 + [H]	112.2
C-H	C=Cc1ccc(CCCc2n[nH][c]c2C=NO)cn1 + [H]	118.7
C-C	C=Cc1ccc(CCCc2[c]c[nH]n2)cn1 + [CH]=NO	120.7

C=Cc1cscc1N

bond	radicals formed	bond dissociation enthalpy (kcal/mol)
N-H	C=Cc1cscc1[NH] + [H]	87.6
C-H	C=[C]c1cscc1N + [H]	102.3
C-N	C=Cc1[c]csc1 + [NH2]	103.5
C-H	[CH]=Cc1cscc1N + [H]	109.7
C-H	C=Cc1[c]scc1N + [H]	117.8
C-H	C=Cc1cs[c]c1N + [H]	118.3
C-C	[CH]=C + Nc1[c]csc1	119.0

O=C(O)Cc1n[nH]c(B(O)O)n1

bond	radicals formed	bond dissociation enthalpy (kcal/mol)
C-C	O=[C]O + [CH2]c1n[nH]c(B(O)O)n1	82.5
C-H	O=C(O)[CH]c1n[nH]c(B(O)O)n1 + [H]	87.7
C-C	[CH2]C(=O)O + OB(O)c1n[c]n[nH]1	106.4
C-O	O=[C]Cc1n[nH]c(B(O)O)n1 + [OH]	109.2
O-H	[O]C(=O)Cc1n[nH]c(B(O)O)n1 + [H]	109.7
N-H	O=C(O)CC1=N[N]C(B(O)O)=N1 + [H]	112.0
O-H	[O]B(O)c1nc(CC(=O)O)n[nH]1 + [H]	120.6
C-B	O=C(O)Cc1n[c][nH]n1 + O[B]O	129.2
B-O	O=C(O)Cc1n[nH]c([B]O)n1 + [OH]	153.3